Reaction enthalpies from bond strengths (calculated, isolated molecules, 298.15 K, bond dissociation enthalpies in kJ/mol, ±3 kJ/mol)

CC(=O)OOC(=O)Cc1ccncc1 + Br (hydrogen bromide) -> Brc1ccncc1 + CC(=O)OOC(C)=O
Broken: C-C in CC(=O)OOC(=O)Cc1ccncc1 411.4, Br-H in Br (hydrogen bromide) 364.7
Formed: C-Br in Brc1ccncc1 339.1, C-H in CC(=O)OOC(C)=O 415.3
ΔH = 776.1 - 754.4 = 21.7 kJ/mol